## Acidities (calculated, gas phase, 298.15 K, ±2 kJ/mol)

### CC(=O)OC1CC(=O)N(C(N)=O)C1

ion formed	atom	deprotonation enthalpy (kJ/mol)
CC(=O)OC1[CH-]C(=O)N(C(N)=O)C1	C	1455
CC(=O)OC1CC(=O)N(C([NH-])=O)C1	N	1495
[CH2-]C(=O)OC1CC(=O)N(C(N)=O)C1	C	1512

### O=C(O)N(CO)c1ccco1

ion formed	atom	deprotonation enthalpy (kJ/mol)
O=C([O-])N(CO)c1ccco1	O	1377

### CS(=O)(=O)C1CC(C#N)CO1

ion formed	atom	deprotonation enthalpy (kJ/mol)
CS(=O)(=O)C1C[C-](C#N)CO1	C	1483
[CH2-]S(=O)(=O)C1CC(C#N)CO1	C	1487
CS(=O)(=O)[C-]1CC(C#N)CO1	C	1509

### CC(C)(C)c1ccc2nc(CN)[nH]c2c1

ion formed	atom	deprotonation enthalpy (kJ/mol)
CC(C)(C)c1ccc2nc(CN)[n-]c2c1	N	1424

### C#CCCc1cccc(NC(C)=O)c1

ion formed	atom	deprotonation enthalpy (kJ/mol)
C#CCCc1cccc([N-]C(C)=O)c1	N	1449
C#CCCc1cccc(NC([CH2-])=O)c1	C	1528
[C-]#CCCc1cccc(NC(C)=O)c1	C	1548

### CN(C)CC(=O)CC=O

ion formed	atom	deprotonation enthalpy (kJ/mol)
CN(C)CC(=O)[CH-]C=O	C	1419
CN(C)[CH-]C(=O)CC=O	C	1486

### CC(=O)Nc1nc2ccccc2[nH]1

ion formed	atom	deprotonation enthalpy (kJ/mol)
CC(=O)Nc1nc2ccccc2[n-]1	N	1403
CC(=O)[N-]c1nc2ccccc2[nH]1	N	1407
[CH2-]C(=O)Nc1nc2ccccc2[nH]1	C	1479

### CC(C)CC(O)CN[N+](=O)[O-]

ion formed	atom	deprotonation enthalpy (kJ/mol)
CC(C)CC(O)C[N-][N+](=O)[O-]	N	1401
CC(C)CC([O-])CN[N+](=O)[O-]	O	1459

### CSN1CCC(CO)CC1

ion formed	atom	deprotonation enthalpy (kJ/mol)
CSN1CCC(C[O-])CC1	O	1554

### c1nncc2n[nH]cc12

ion formed	atom	deprotonation enthalpy (kJ/mol)
c1nncc2n[n-]cc12	N	1376

### CS(=O)(=O)C1C=CC2=CC=CC21

ion formed	atom	deprotonation enthalpy (kJ/mol)
CS(=O)(=O)[C-]1C=CC2=CC=CC21	C	1469
[CH2-]S(=O)(=O)C1C=CC2=CC=CC21	C	1516

### NNc1nncnc1S

ion formed	atom	deprotonation enthalpy (kJ/mol)
NNc1nncnc1[S-]	S	1332
N[N-]c1nncnc1S	N	1410